**Proton affinities, calculated (isolated molecules, 298.15 K, ±1.9 kJ/mol)**

C#CCOC=C

ion formed: atom; proton affinity (kJ/mol)
- C#CC[OH+]C=C: O; 763

CC(=O)Nc1ccc(Cc2ccccc2)nn1

- CC(=O)Nc1ccc(Cc2ccccc2)[nH+]n1: N; 969
- CC(=O)Nc1ccc(Cc2ccccc2)n[nH+]1: N; 968

ONCN(O)C1CC1

- ONC[NH+](O)C1CC1: N; 914
- O[NH2+]CN(O)C1CC1: N; 903
- ONCN([OH2+])C1CC1: O; 829